**Isomers (calculated, isolated molecules, 298.15 K)**

C8H16N2O (±2 kJ/mol):

isomer	ΔH relative to the lowest isomer listed (kJ/mol)
CON1CCN(C2CC2)CC1	381
ON[C@H]1NC[C@@H]2CCCC[C@@H]21	217
C=CCCOC(=N)CN(C)C	214
CN(CC=O)C1CCNCC1	176
CN(C)CC(=O)NCC1CC1	166
CCO[C@@]12CCN[C@@H]1NCC2	145
CN(C)C1CCN(C=O)CC1	105
C=CCNC(=O)[C@H](N)C(C)C	87
CC(=O)N(C)[C@H]1NCC[C@@H]1C	64
CC[C@H]1CCN(CN)C(=O)C1	28
CC[C@H]1CCC[C@@H](C(N)=O)N1	1
CC(=O)N[C@@H]1CC[C@@H](N)CC1	0

C15H18N4O4 (±4 kJ/mol):

isomer	ΔH relative to the lowest isomer listed (kJ/mol)
CO[C@H]1[C@H](C#CC#Cc2nnno2)C[C@@H](C)N1C(=O)CCCO	472
CC(=O)N[C@]1(O)[C@H](/C=N/O)C[C@@H]1/N=N/c1cccc(C(C)=O)c1	210
COc1ccc(/C=N/O)c2c(C(=O)N[C@H]3CCCCO3)[nH]nc12	159
CCOc1ccc(C(N)=O)cc1[C@H](C)N(C(C)=O)c1cnon1	104
CNc1ccc(Oc2cccc(C(=O)O)c2NO)c(N(C)C)n1	97
CCO[C@H]1CCc2c(CCO)ncnc2[C@@H]1C(=O)c1nnco1	68
O=C(Nc1ncc(O[C@H]2CCCC[C@@H]2CO)cn1)c1ncco1	0

C7H12O2Si (±1.9 kJ/mol):

isomer	ΔH relative to the lowest isomer listed (kJ/mol)
C=C[C@H]([SiH3])O/C=C/[C@@H]1CO1	339
CC#C[C@H](O)CC(=O)C[SiH3]	205
C#CC[C@H](C)OC(=O)C[SiH3]	164
C=CCC(=O)O[C@H]([SiH3])C=C	161
C=CCC(=O)CCC(=O)[SiH3]	149
O=C(/C=C(\O)C1CC1)C[SiH3]	119
C[Si](C)(C)[C@H]1C=C1C(=O)O	118
O=C(O)C[C@H]1C[C@@H]1/C=C/[SiH3]	116
O=C1OC[C@H]([SiH3])[C@H]1C1CC1	108
CC(=O)C/C=C/C(=O)C[SiH3]	94
CC(=O)O[C@H]1CCC=C1[SiH3]	47
C[Si](C)(C)CC(=C=O)C=O	0

C9H17NO2 (±0.9 kJ/mol):

isomer	ΔH relative to the lowest isomer listed (kJ/mol)
COC/C=C\N(C)CCC(C)=O	17
COC/C=C/N(C)CCC(C)=O	0